Bond lengths and angles of Cl[C@@H]1CCC[C@H]1Cc1ccccc1, calculated (isolated molecules, atoms numbered as in the SMILES, hydrogens last)

bond: length (Å)
- Cl1-C2: 1.788
- C2-C3: 1.520
- C3-C4: 1.543
- C4-C5: 1.549
- C5-C6: 1.532
- C6-C7: 1.531
- C7-C8: 1.505
- C8:C9: 1.395
- C9:C10: 1.391
- C10:C11: 1.390
- C11:C12: 1.391
- C12:C13: 1.391
- C6-C2: 1.522
- C13:C8: 1.397
- C2-H14: 1.090
- C3-H15: 1.090
- C3-H16: 1.088
- C4-H17: 1.088
- C4-H18: 1.088
- C5-H19: 1.089
- C5-H20: 1.090
- C6-H21: 1.095
- C7-H22: 1.092
- C7-H23: 1.091
- C9-H24: 1.083
- C10-H25: 1.081
- C11-H26: 1.081
- C12-H27: 1.081
- C13-H28: 1.083

angle: value (degrees)
- Cl1-C2-C3: 113.0
- Cl1-C2-C6: 113.0
- C3-C2-C6: 103.7
- C2-C3-C4: 103.4
- C3-C4-C5: 105.7
- C4-C5-C6: 105.5
- C5-C6-C7: 116.1
- C5-C6-C2: 101.1
- C7-C6-C2: 116.0
- C6-C7-C8: 114.4
- C7-C8-C9: 121.0
- C7-C8-C13: 120.6
- C9-C8-C13: 118.4
- C8-C9-C10: 121.0